# Computed conformers (isolated molecules, atoms numbered as in the SMILES, hydrogens last, machine-learned potential, ±0.004 eV)

## N=C(CC(F)(F)F)OCCF

conformer: shape | relative energy (eV)
1: N1-C2-C3-C4 -81°; C2-C3-C4-F5 -56°; N1-C2-O8-C9 0°; C2-O8-C9-C10 176°; O8-C9-C10-F11 69° | 0.000
2: N1-C2-C3-C4 -69°; C2-C3-C4-F5 -175°; N1-C2-O8-C9 2°; C2-O8-C9-C10 81°; O8-C9-C10-F11 67° | 0.007
3: N1-C2-C3-C4 -69°; C2-C3-C4-F5 -56°; N1-C2-O8-C9 3°; C2-O8-C9-C10 179°; O8-C9-C10-F11 -69° | 0.013
4: N1-C2-C3-C4 -81°; C2-C3-C4-F5 -177°; N1-C2-O8-C9 1°; C2-O8-C9-C10 179°; O8-C9-C10-F11 179° | 0.047
5: N1-C2-C3-C4 90°; C2-C3-C4-F5 59°; N1-C2-O8-C9 0°; C2-O8-C9-C10 -79°; O8-C9-C10-F11 -167° | 0.054

18
N=C(CC(F)(F)F)OCCF conformer 1, 0.000 eV
N 0.8760 0.8505 -1.4268
C 0.7256 0.2241 -0.3363
C 1.6538 -0.7907 0.2818
C 1.4767 -2.1612 -0.3227
F 0.2182 -2.5936 -0.2269
F 1.8067 -2.1767 -1.6196
F 2.2579 -3.0515 0.2964
O -0.3569 0.3991 0.4371
C -1.3191 1.3324 -0.0552
C -2.4821 1.3174 0.8894
F -2.1191 1.8629 2.1084
H 1.7429 0.5794 -1.8770
H 1.4592 -0.8715 1.3480
H 2.6896 -0.4989 0.1260
H -0.8704 2.3227 -0.1146
H -1.6384 1.0396 -1.0557
H -3.2951 1.9165 0.4807
H -2.8257 0.2996 1.0670

18
N=C(CC(F)(F)F)OCCF conformer 2, 0.007 eV
N 1.5321 -0.4408 -0.0097
C 0.3745 -0.4319 0.5051
C -0.5281 -1.6139 0.7604
C -1.0460 -2.2096 -0.5246
F -1.9313 -3.1780 -0.2730
F -1.6480 -1.2984 -1.2892
F -0.0605 -2.7537 -1.2520
O -0.2260 0.7023 0.9009
C 0.4985 1.9140 0.6656
C 0.3503 2.3822 -0.7553
F -0.9582 2.7758 -0.9854
H 1.8125 -1.3876 -0.2391
H -1.3849 -1.3040 1.3516
H 0.0102 -2.3962 1.2906
H 0.0591 2.6398 1.3439
H 1.5519 1.7651 0.8958
H 0.9965 3.2432 -0.9262
H 0.5972 1.5917 -1.4593

18
N=C(CC(F)(F)F)OCCF conformer 3, 0.013 eV
N 0.4515 1.2605 1.2232
C -0.0956 0.7360 0.2090
C -1.4483 1.0512 -0.3811
C -2.5774 0.6070 0.5142
F -2.5097 -0.6937 0.7966
F -2.5802 1.2701 1.6784
F -3.7568 0.8342 -0.0720
O 0.5130 -0.2255 -0.5041
C 1.7811 -0.6486 -0.0006
C 2.2870 -1.7295 -0.9065
F 1.5190 -2.8710 -0.7680
H -0.1576 1.9568 1.6379
H -1.5642 0.5437 -1.3345
H -1.5547 2.1233 -0.5314
H 2.4732 0.1941 0.0104
H 1.6653 -1.0099 1.0199
H 2.2402 -1.4193 -1.9493
H 3.3140 -1.9794 -0.6419

18
N=C(CC(F)(F)F)OCCF conformer 4, 0.047 eV
N -1.0965 0.8791 -1.2311
C -0.3311 0.7270 -0.2351
C 0.6532 1.7157 0.3359
C 1.9452 1.7376 -0.4426
F 2.8222 2.5698 0.1274
F 2.5138 0.5324 -0.5039
F 1.7581 2.1566 -1.6991
O -0.3039 -0.4198 0.4652
C -1.1717 -1.4491 -0.0136
C -0.9430 -2.6234 0.9050
F -1.7694 -3.6548 0.4969
H -0.9731 1.7990 -1.6395
H 0.8910 1.4535 1.3632
H 0.2403 2.7212 0.3076
H -2.2061 -1.1116 0.0217
H -0.9256 -1.6949 -1.0448
H 0.0882 -2.9674 0.8528
H -1.1916 -2.3708 1.9342

## N=C(CC(F)(F)F)OCCO

1: N1-C2-C3-C4 64°; C2-C3-C4-F5 -65°; N1-C2-O8-C9 4°; C2-O8-C9-C10 -70°; O8-C9-C10-O11 99°; hydrogen bond O11-H···N1 1.94 Å | 0.000
2: N1-C2-C3-C4 -78°; C2-C3-C4-F5 -177°; N1-C2-O8-C9 7°; C2-O8-C9-C10 -73°; O8-C9-C10-O11 96°; hydrogen bond O11-H···N1 1.93 Å | 0.000
3: N1-C2-C3-C4 -90°; C2-C3-C4-F5 -59°; N1-C2-O8-C9 4°; C2-O8-C9-C10 174°; O8-C9-C10-O11 -64° | 0.030
4: N1-C2-C3-C4 93°; C2-C3-C4-F5 -62°; N1-C2-O8-C9 -6°; C2-O8-C9-C10 -82°; O8-C9-C10-O11 -61° | 0.036
5: N1-C2-C3-C4 -77°; C2-C3-C4-F5 -57°; N1-C2-O8-C9 3°; C2-O8-C9-C10 -87°; O8-C9-C10-O11 -62° | 0.073

19
N=C(CC(F)(F)F)OCCO conformer 1, 0.000 eV
N 1.3531 -0.0527 0.1718
C 0.2860 0.6232 0.0427
C 0.0385 1.7409 -0.9417
C 0.0800 1.2658 -2.3719
F 1.2968 0.8256 -2.7190
F -0.7805 0.2706 -2.5900
F -0.2322 2.2619 -3.2048
O -0.7950 0.4192 0.7958
C -0.7064 -0.5544 1.8593
C -0.6164 -1.9979 1.3822
O 0.6924 -2.5113 1.3627
H 2.0600 0.2530 -0.4863
H -0.9413 2.1752 -0.7663
H 0.7953 2.5146 -0.8301
H -1.6281 -0.3891 2.4100
H 0.1504 -0.3168 2.4893
H -1.1012 -2.0685 0.4016
H -1.1807 -2.6221 2.0739
H 1.2292 -1.8373 0.9208

19
N=C(CC(F)(F)F)OCCO conformer 2, 0.000 eV
N 1.0318 0.5824 -0.6106
C 0.0970 -0.2513 -0.4013
C -0.4062 -1.2963 -1.3656
C -1.3084 -0.7024 -2.4189
F -1.7934 -1.6599 -3.2139
F -0.6539 0.1678 -3.1973
F -2.3450 -0.0573 -1.8832
O -0.5857 -0.3025 0.7419
C -0.3479 0.7301 1.7229
C 0.9874 0.6145 2.4426
O 2.0067 1.4132 1.8949
H 1.4057 0.4796 -1.5468
H 0.4256 -1.7718 -1.8797
H -0.9766 -2.0495 -0.8295
H -1.1688 0.5897 2.4204
H -0.4312 1.7039 1.2412
H 1.2698 -0.4440 2.4789
H 0.8479 0.9528 3.4690
H 1.9452 1.3009 0.9348

19
N=C(CC(F)(F)F)OCCO conformer 3, 0.030 eV
N 1.3478 1.5633 0.1588
C 0.9498 0.3655 0.2579
C 1.7577 -0.8932 0.0711
C 1.7343 -1.3772 -1.3581
F 0.4953 -1.6318 -1.7851
F 2.2680 -0.4789 -2.1915
F 2.4414 -2.5053 -1.4810
O -0.3246 0.0649 0.5534
C -1.2237 1.1795 0.6702
C -2.5923 0.5815 0.8575
O -3.0049 -0.1570 -0.2743
H 2.3323 1.5920 -0.0812
H 1.3589 -1.6894 0.6947
H 2.7975 -0.7174 0.3349
H -0.9267 1.7968 1.5177
H -1.1682 1.7759 -0.2387
H -3.3169 1.3826 0.9895
H -2.6004 -0.0401 1.7575
H -2.3254 -0.8116 -0.4533

19
N=C(CC(F)(F)F)OCCO conformer 4, 0.036 eV
N -1.1930 0.0837 1.4389
C -0.4254 0.6806 0.6269
C 0.7650 1.5442 0.9579
C 2.0480 0.7491 0.9715
F 2.0237 -0.2117 1.9001
F 3.0893 1.5409 1.2410
F 2.2896 0.1568 -0.2038
O -0.5747 0.5973 -0.7047
C -1.5846 -0.3084 -1.1871
C -1.0374 -1.7158 -1.2196
O 0.0825 -1.8246 -2.0768
H -0.9148 0.2723 2.3950
H 0.8737 2.3322 0.2165
H 0.6509 1.9877 1.9435
H -1.8003 0.0379 -2.1937
H -2.4677 -0.2419 -0.5556
H -1.8014 -2.3808 -1.6189
H -0.7970 -2.0415 -0.2058
H 0.7737 -1.2581 -1.7253